Calculated enthalpies of homolysis (isolated molecules, 298.15 K, from a machine-learned potential, ±0.5 kcal/mol)

Nc1cncc(C2CC2)c1:

bond	radicals formed	enthalpy of homolysis (kcal/mol)
C-N	amino radical, [NH2] + [c]1cncc(C2CC2)c1	103.9
C-C	Nc1c[c]cnc1 + [CH]1CC1	112.8
N-H	[NH]c1cncc(C2CC2)c1 + hydrogen atom, [H]	90.9
C-H	Nc1[c]ncc(C2CC2)c1 + hydrogen atom, [H]	106.6
C-H	Nc1cn[c]c(C2CC2)c1 + hydrogen atom, [H]	107.1
C-H	Nc1cncc([C]2CC2)c1 + hydrogen atom, [H]	98.0
C-H	Nc1cncc(C2[CH]C2)c1 + hydrogen atom, [H]	108.3
C-H	Nc1[c]c(C2CC2)cnc1 + hydrogen atom, [H]	112.2

C=Cc1cccc(C=CCC=O)c1:

bond	radicals formed	enthalpy of homolysis (kcal/mol)
C-C	vinyl radical, [CH]=C + O=CCC=Cc1c[c]ccc1	115.8
C-C	C=Cc1c[c]ccc1 + [CH]=CCC=O	116.7
C-C	[CH]=Cc1cccc(C=C)c1 + [CH2]C=O	93.6
C-C	[CH2]C=Cc1cccc(C=C)c1 + formyl radical, [CH]=O	63.9
C-H	[CH]=Cc1cccc(C=CCC=O)c1 + hydrogen atom, [H]	110.9
C-H	C=[C]c1cccc(C=CCC=O)c1 + hydrogen atom, [H]	103.2
C-H	C=Cc1[c]ccc(C=CCC=O)c1 + hydrogen atom, [H]	112.5
C-H	C=Cc1c[c]cc(C=CCC=O)c1 + hydrogen atom, [H]	112.6
C-H	C=Cc1cc[c]c(C=CCC=O)c1 + hydrogen atom, [H]	112.6
C-H	C=Cc1cccc([C]=CCC=O)c1 + hydrogen atom, [H]	104.6
C-H	C=Cc1cccc(C=[C]CC=O)c1 + hydrogen atom, [H]	108.9
C-H	C=Cc1cccc(C=C[CH]C=O)c1 + hydrogen atom, [H]	75.7
C-H	C=Cc1cccc(C=CC[C]=O)c1 + hydrogen atom, [H]	89.0
C-H	C=Cc1[c]c(C=CCC=O)ccc1 + hydrogen atom, [H]	112.0

Fc1ncc(Br)cn1:

bond	radicals formed	enthalpy of homolysis (kcal/mol)
C-F	fluorine atom, [F] + Brc1cn[c]nc1	129.2
C-Br	Fc1nc[c]cn1 + bromine atom, [Br]	82.6
C-H	Fc1n[c]c(Br)cn1 + hydrogen atom, [H]	109.3

CCN1CC(C2CC2)CC1=O:

bond	radicals formed	enthalpy of homolysis (kcal/mol)
C-C	methyl radical, [CH3] + [CH2]N1CC(C2CC2)CC1=O	82.6
C-N	ethyl radical, [CH2]C + O=C1CC(C2CC2)C[N]1	94.5
C-C	CCN1C[CH]CC1=O + [CH]1CC1	97.1
C-H	[CH2]CN1CC(C2CC2)CC1=O + hydrogen atom, [H]	102.1
C-H	C[CH]N1CC(C2CC2)CC1=O + hydrogen atom, [H]	92.6
C-H	CCN1[CH]C(C2CC2)CC1=O + hydrogen atom, [H]	92.3
C-H	CCN1C[C](C2CC2)CC1=O + hydrogen atom, [H]	94.8
C-H	CCN1CC([C]2CC2)CC1=O + hydrogen atom, [H]	106.6
C-H	CCN1CC(C2[CH]C2)CC1=O + hydrogen atom, [H]	109.0
C-H	CCN1CC(C2CC2)[CH]C1=O + hydrogen atom, [H]	95.8

CC(F)C(=O)O:

bond	radicals formed	enthalpy of homolysis (kcal/mol)
C-C	methyl radical, [CH3] + O=C(O)[CH]F	85.8
C-F	C[CH]C(=O)O + fluorine atom, [F]	103.4
C-C	C[CH]F + O=[C]O	88.8
C-O	CC(F)[C]=O + hydroxyl radical, [OH]	107.9
C-H	[CH2]C(F)C(=O)O + hydrogen atom, [H]	103.4
C-H	C[C](F)C(=O)O + hydrogen atom, [H]	89.9
O-H	CC(F)C([O])=O + hydrogen atom, [H]	110.5

C=C(OCC)C1CCCC1:

bond	radicals formed	enthalpy of homolysis (kcal/mol)
C-O	C=[C]C1CCCC1 + CC[O]	101.0
C-O	C=C([O])C1CCCC1 + ethyl radical, [CH2]C	65.3
C-C	[CH2]OC(=C)C1CCCC1 + methyl radical, [CH3]	89.6
C-C	C=[C]OCC + [CH]1CCCC1	98.6
C-H	[CH]=C(OCC)C1CCCC1 + hydrogen atom, [H]	113.3
C-H	C=C(O[CH]C)C1CCCC1 + hydrogen atom, [H]	96.6
C-H	[CH2]COC(=C)C1CCCC1 + hydrogen atom, [H]	102.5
C-H	C=C(OCC)[C]1CCCC1 + hydrogen atom, [H]	84.7
C-H	C=C(OCC)C1[CH]CCC1 + hydrogen atom, [H]	96.9
C-H	C=C(OCC)C1C[CH]CC1 + hydrogen atom, [H]	96.7